Calculated enthalpies of isomers (isolated molecules, 298.15 K)

C9H9N7 (±0.7 kcal/mol)

{"isomer": "CN(c1nc[nH]n1)c1ccnc2[nH]ncc12", "enthalpy_above_the_lowest_of_these_kcal_per_mol": 0.0}
{"isomer": "CNc1ccc(N)c(C#Cn2ncnn2)n1", "enthalpy_above_the_lowest_of_these_kcal_per_mol": 61.9}

C6H9BrO2 (±0.19 kcal/mol)

{"isomer": "O=C[C@H]1CCC[C@H](Br)O1", "enthalpy_above_the_lowest_of_these_kcal_per_mol": 0.0}
{"isomer": "O=C[C@H]1CCC[C@@H](Br)O1", "enthalpy_above_the_lowest_of_these_kcal_per_mol": 1.7}

C8H11NO2 (±0.5 kcal/mol)

{"isomer": "CC(=O)C[C@H](CC#N)CC=O", "enthalpy_above_the_lowest_of_these_kcal_per_mol": 0.0}
{"isomer": "CO[C@H](CO)c1ccncc1", "enthalpy_above_the_lowest_of_these_kcal_per_mol": 9.3}
{"isomer": "CC(=O)N[C@H]1C=C(C(C)=O)C1", "enthalpy_above_the_lowest_of_these_kcal_per_mol": 13.8}
{"isomer": "CC(=O)c1cc(C(C)C)no1", "enthalpy_above_the_lowest_of_these_kcal_per_mol": 19.6}
{"isomer": "C=CO[C@H](/C=C\\C#N)COC", "enthalpy_above_the_lowest_of_these_kcal_per_mol": 47.1}
{"isomer": "CC#CCNC(=O)C[C@H]1CO1", "enthalpy_above_the_lowest_of_these_kcal_per_mol": 48.5}

C7H12BrNO (±0.2 kcal/mol)

{"isomer": "C=CN(O)[C@@H]1C[C@@](C)(Br)C1", "enthalpy_above_the_lowest_of_these_kcal_per_mol": 0.0}
{"isomer": "C=CN(O)[C@@H]1C[C@](C)(Br)C1", "enthalpy_above_the_lowest_of_these_kcal_per_mol": 0.4}

C5H10O (±0.3 kcal/mol)

{"isomer": "CCC(=O)CC", "enthalpy_above_the_lowest_of_these_kcal_per_mol": 0.0}
{"isomer": "CCCCC=O", "enthalpy_above_the_lowest_of_these_kcal_per_mol": 7.5}
{"isomer": "C[C@H]1CCOC1", "enthalpy_above_the_lowest_of_these_kcal_per_mol": 12.0}
{"isomer": "C=C(C)CCO", "enthalpy_above_the_lowest_of_these_kcal_per_mol": 16.8}
{"isomer": "CC(C)=CCO", "enthalpy_above_the_lowest_of_these_kcal_per_mol": 17.4}
{"isomer": "C=C[C@H](C)CO", "enthalpy_above_the_lowest_of_these_kcal_per_mol": 18.6}
{"isomer": "hydroxymethylcyclobutane (OCC1CCC1)", "enthalpy_above_the_lowest_of_these_kcal_per_mol": 25.3}
{"isomer": "CC(C)[C@H]1CO1", "enthalpy_above_the_lowest_of_these_kcal_per_mol": 28.0}
{"isomer": "CCC[C@H]1CO1", "enthalpy_above_the_lowest_of_these_kcal_per_mol": 29.8}
{"isomer": "C=CCCOC", "enthalpy_above_the_lowest_of_these_kcal_per_mol": 30.6}
{"isomer": "methoxycyclobutane (COC1CCC1)", "enthalpy_above_the_lowest_of_these_kcal_per_mol": 32.2}
{"isomer": "CO[C@H]1C[C@@H]1C", "enthalpy_above_the_lowest_of_these_kcal_per_mol": 35.6}

C8H12N2O (±0.5 kcal/mol)

{"isomer": "CC(=O)C[C@](N)(C#N)C1CC1", "enthalpy_above_the_lowest_of_these_kcal_per_mol": 0.0}
{"isomer": "CCOc1cc(CC)cnn1", "enthalpy_above_the_lowest_of_these_kcal_per_mol": 0.6}